Conformers, computed (isolated molecules, atoms numbered as in the SMILES, hydrogens last, ±0.1 kcal/mol)

COC(=O)C/C=N/CC(N)=O

conformer,shape,ΔE (kcal/mol)
1,C1-O2-C3-O4 0°; O2-C3-C5-C6 177°; C3-C5-C6-N7 -126°; C6-N7-C8-C9 134°; N7-C8-C9-N10 16°,0.00
2,C1-O2-C3-O4 1°; O2-C3-C5-C6 -167°; C3-C5-C6-N7 131°; C6-N7-C8-C9 136°; N7-C8-C9-N10 14°,0.07
3,C1-O2-C3-O4 0°; O2-C3-C5-C6 174°; C3-C5-C6-N7 -128°; C6-N7-C8-C9 -134°; N7-C8-C9-N10 -13°,0.07
4,C1-O2-C3-O4 -1°; O2-C3-C5-C6 -179°; C3-C5-C6-N7 129°; C6-N7-C8-C9 135°; N7-C8-C9-N10 13°,0.08
5,C1-O2-C3-O4 0°; O2-C3-C5-C6 -14°; C3-C5-C6-N7 121°; C6-N7-C8-C9 131°; N7-C8-C9-N10 15°,0.85

COC(=O)C/C=N\CC(N)=O

conformer,shape,ΔE (kcal/mol)
1,C1-O2-C3-O4 1°; O2-C3-C5-C6 -177°; C3-C5-C6-N7 180°; C6-N7-C8-C9 178°; N7-C8-C9-N10 -1°,0.00
2,C1-O2-C3-O4 1°; O2-C3-C5-C6 84°; C3-C5-C6-N7 -102°; C6-N7-C8-C9 176°; N7-C8-C9-N10 2°,0.73
3,C1-O2-C3-O4 1°; O2-C3-C5-C6 80°; C3-C5-C6-N7 91°; C6-N7-C8-C9 -179°; N7-C8-C9-N10 3°,1.04
4,C1-O2-C3-O4 1°; O2-C3-C5-C6 84°; C3-C5-C6-N7 95°; C6-N7-C8-C9 177°; N7-C8-C9-N10 3°,1.07
5,C1-O2-C3-O4 0°; O2-C3-C5-C6 -58°; C3-C5-C6-N7 -170°; C6-N7-C8-C9 -178°; N7-C8-C9-N10 0°,1.08

C=Cc1ccc(C#N)c([N+](=O)[O-])c1

conformer,shape,ΔE (kcal/mol)
1,C1-C2-C3-C4 -173°; C6-C9-N10-O11 167°,0.00
2,C1-C2-C3-C4 11°; C6-C9-N10-O11 167°,0.11

ON[C@@H]1SCC[C@@]1(O)C(F)F

conformer,shape,ΔE (kcal/mol)
1,H12-O1-N2-C3 -97°; O1-N2-C3-S4 -137°; C6-C7-O8-H19 -143°; C6-C7-C9-F10 61°,0.00
2,H12-O1-N2-C3 -43°; O1-N2-C3-S4 48°; C6-C7-O8-H19 -138°; C6-C7-C9-F10 62°; hydrogen bond O8-H···O1 1.88 Å,0.29
3,H12-O1-N2-C3 108°; O1-N2-C3-S4 -57°; C6-C7-O8-H19 -136°; C6-C7-C9-F10 173°,1.26
4,H12-O1-N2-C3 -45°; O1-N2-C3-S4 46°; C6-C7-O8-H19 -104°; C6-C7-C9-F10 65°,1.74

ON[C@@H]1SCC[C@]1(O)C(F)F

conformer,shape,ΔE (kcal/mol)
1,H12-O1-N2-C3 -124°; O1-N2-C3-S4 -157°; C6-C7-O8-H19 -67°; C6-C7-C9-F10 69°,0.00
2,H12-O1-N2-C3 -137°; O1-N2-C3-S4 -148°; C6-C7-O8-H19 -174°; C6-C7-C9-F10 170°,0.67
3,H12-O1-N2-C3 -108°; O1-N2-C3-S4 74°; C6-C7-O8-H19 -68°; C6-C7-C9-F10 -175°,0.70
4,H12-O1-N2-C3 -122°; O1-N2-C3-S4 -69°; C6-C7-O8-H19 -175°; C6-C7-C9-F10 174°,1.72
5,H12-O1-N2-C3 -114°; O1-N2-C3-S4 61°; C6-C7-O8-H19 76°; C6-C7-C9-F10 -47°,2.15

CC(=O)Nc1cc(/C=N\c2coc(Cl)c2)cc(OC(F)(F)F)n1

conformer,shape,ΔE (kcal/mol)
1,C1-C2-N4-C5 -177°; C2-N4-C5-C6 -1°; C6-C7-C8-N9 140°; C8-N9-C10-C11 149°; C16-C17-O18-C19 179°,0.00
2,C1-C2-N4-C5 179°; C2-N4-C5-C6 -1°; C6-C7-C8-N9 41°; C8-N9-C10-C11 61°; C16-C17-O18-C19 -180°,0.56
3,C1-C2-N4-C5 -178°; C2-N4-C5-C6 2°; C6-C7-C8-N9 -141°; C8-N9-C10-C11 60°; C16-C17-O18-C19 -180°,0.60
4,C1-C2-N4-C5 -177°; C2-N4-C5-C6 -1°; C6-C7-C8-N9 141°; C8-N9-C10-C11 -58°; C16-C17-O18-C19 179°,0.60
5,C1-C2-N4-C5 176°; C2-N4-C5-C6 2°; C6-C7-C8-N9 -142°; C8-N9-C10-C11 60°; C16-C17-O18-C19 -179°,0.62